Bond strengths (computed, gas phase, 298.15 K, some bonds left out, ±2 kJ/mol):

Cc1cccc(NC(=O)CS(C)(=O)=O)c1

bond	radicals formed	bond dissociation enthalpy (kJ/mol)
C-S	[CH2]C(=O)Nc1cccc(C)c1 + C[S](=O)=O	288.9
C-S	Cc1cccc(NC(=O)C[S](=O)=O)c1 + [CH3]	312.2
C-N	Cc1cccc([NH])c1 + CS(=O)(=O)C[C]=O	370.9
C-H	[CH2]c1cccc(NC(=O)CS(C)(=O)=O)c1 + [H]	375.8
C-C	Cc1cccc(N[C]=O)c1 + [CH2]S(C)(=O)=O	381.4
N-H	Cc1cccc([N]C(=O)CS(C)(=O)=O)c1 + [H]	411.5
C-H	Cc1cccc(NC(=O)[CH]S(C)(=O)=O)c1 + [H]	415.8
C-C	[CH3] + CS(=O)(=O)CC(=O)Nc1c[c]ccc1	432.8
C-H	[CH2]S(=O)(=O)CC(=O)Nc1cccc(C)c1 + [H]	439.5
C-H	Cc1c[c]cc(NC(=O)CS(C)(=O)=O)c1 + [H]	471.2
C-H	Cc1[c]c(NC(=O)CS(C)(=O)=O)ccc1 + [H]	473.9
C-N	Cc1c[c]ccc1 + CS(=O)(=O)CC([NH])=O	474.0
C-H	Cc1[c]ccc(NC(=O)CS(C)(=O)=O)c1 + [H]	474.2
C-H	Cc1cc[c]c(NC(=O)CS(C)(=O)=O)c1 + [H]	476.9

ClCC1C=N1

bond	radicals formed	bond dissociation enthalpy (kJ/mol)
C-C	[CH2]Cl + [CH]1C=N1	386.5
C-H	Cl[CH]C1C=N1 + [H]	388.8
C-H	ClCC1[C]=N1 + [H]	419.4
C-H	ClC[C]1C=N1 + [H]	426.0

CSCC=NCSC

bond	radicals formed	bond dissociation enthalpy (kJ/mol)
C-S	[CH2]N=CCSC + C[S]	258.5
C-S	C[S] + [CH2]C=NCSC	264.3
C-N	CSCC=[N] + [CH2]SC	286.9
C-S	CSCC=NC[S] + [CH3]	312.3
C-S	[CH3] + CSCN=CC[S]	316.7
C-H	CS[CH]N=CCSC + [H]	350.1
C-H	CS[CH]C=NCSC + [H]	352.5
C-C	[CH2]SC + [CH]=NCSC	355.4
C-H	[CH2]SCC=NCSC + [H]	396.4
C-H	[CH2]SCN=CCSC + [H]	398.9
C-H	CSC[C]=NCSC + [H]	408.7

Cc1ccc(C(O)CC=O)cc1

bond	radicals formed	bond dissociation enthalpy (kJ/mol)
C-C	Cc1ccc([CH]O)cc1 + [CH2]C=O	292.3
C-H	Cc1ccc([C](O)CC=O)cc1 + [H]	350.2
C-O	Cc1ccc([CH]CC=O)cc1 + [OH]	356.1
C-C	[CH2]C(O)c1ccc(C)cc1 + [CH]=O	361.2
C-H	[CH2]c1ccc(C(O)CC=O)cc1 + [H]	374.0
C-H	Cc1ccc(C(O)C[C]=O)cc1 + [H]	376.0
C-H	Cc1ccc(C(O)[CH]C=O)cc1 + [H]	390.1
C-C	Cc1cc[c]cc1 + O=CC[CH]O	414.9
C-C	[CH3] + O=CCC(O)c1cc[c]cc1	432.4
O-H	Cc1ccc(C([O])CC=O)cc1 + [H]	454.2
C-H	Cc1c[c]c(C(O)CC=O)cc1 + [H]	468.4
C-H	Cc1[c]cc(C(O)CC=O)cc1 + [H]	471.0

CN(CC(=O)O)C(=O)CBr

bond	radicals formed	bond dissociation enthalpy (kJ/mol)
C-Br	[CH2]C(=O)N(C)CC(=O)O + [Br]	271.3
C-C	CN([C]=O)CC(=O)O + [CH2]Br	352.3
C-C	[CH2]N(C)C(=O)CBr + O=[C]O	353.5
C-N	C[N]C(=O)CBr + [CH2]C(=O)O	357.0
C-H	CN([CH]C(=O)O)C(=O)CBr + [H]	376.4
C-N	C[N]CC(=O)O + O=[C]CBr	376.9
C-N	[CH3] + O=C(O)C[N]C(=O)CBr	382.8
C-H	[CH2]N(CC(=O)O)C(=O)CBr + [H]	396.5
C-H	CN(CC(=O)O)C(=O)[CH]Br + [H]	398.9
C-O	CN(C[C]=O)C(=O)CBr + [OH]	458.2

CC1CCCC1NC(=O)c1cnnnc1

bond	radicals formed	bond dissociation enthalpy (kJ/mol)
C-C	[CH3] + O=C(NC1[CH]CCC1)c1cnnnc1	365.0
C-H	CC1CCC[C]1NC(=O)c1cnnnc1 + [H]	382.8
C-N	CC1[CH]CCC1 + [NH]C(=O)c1cnnnc1	399.5
C-H	C[C]1CCCC1NC(=O)c1cnnnc1 + [H]	399.6
C-H	CC1C[CH]CC1NC(=O)c1cnnnc1 + [H]	404.7
C-H	CC1CC[CH]C1NC(=O)c1cnnnc1 + [H]	404.7
C-H	CC1[CH]CCC1NC(=O)c1cnnnc1 + [H]	408.1
C-C	CC1CCCC1N[C]=O + [c]1cnnnc1	409.6
C-N	CC1CCCC1[NH] + O=[C]c1cnnnc1	419.5
C-H	[CH2]C1CCCC1NC(=O)c1cnnnc1 + [H]	426.2
C-H	CC1CCCC1NC(=O)c1[c]nnnc1 + [H]	437.8
N-H	CC1CCCC1[N]C(=O)c1cnnnc1 + [H]	442.2